## Calculated bond lengths and angles (gas phase, atoms numbered as in the SMILES, hydrogens last)

### O=[N+]([O-])[C@H]1CC[C@H]2SCN[C@]21S

bond: length (Å)
O1=N2: 1.219
N2-O3: 1.222
N2-C4: 1.493
C4-C5: 1.516
C5-C6: 1.526
C6-C7: 1.531
C7-S8: 1.816
S8-C9: 1.837
C9-N10: 1.443
N10-C11: 1.453
C11-S12: 1.812
C11-C4: 1.564
C11-C7: 1.574
C4-H13: 1.086
C5-H14: 1.087
C5-H15: 1.088
C6-H16: 1.086
C6-H17: 1.093
C7-H18: 1.088
C9-H19: 1.086
C9-H20: 1.086
N10-H21: 1.012
S12-H22: 1.341

angle: value (degrees)
O1-N2-O3: 125.3
O1-N2-C4: 118.8
O3-N2-C4: 115.8
N2-C4-C5: 115.8
N2-C4-C11: 109.8
C5-C4-C11: 106.8
C4-C5-C6: 100.9
C5-C6-C7: 103.7
C6-C7-S8: 113.5
C6-C7-C11: 105.5
S8-C7-C11: 106.2
C7-S8-C9: 92.1
S8-C9-N10: 107.1
C9-N10-C11: 109.7

### O=[N+]([O-])[C@H]1CC[C@H]2SCN[C@@]21S

bond: length (Å)
O1=N2: 1.216
N2-O3: 1.226
N2-C4: 1.496
C4-C5: 1.544
C5-C6: 1.560
C6-C7: 1.519
C7-S8: 1.802
S8-C9: 1.848
C9-N10: 1.474
N10-C11: 1.431
C11-S12: 1.856
C11-C4: 1.522
C11-C7: 1.522
C4-H13: 1.091
C5-H14: 1.086
C5-H15: 1.087
C6-H16: 1.088
C6-H17: 1.087
C7-H18: 1.092
C9-H19: 1.091
C9-H20: 1.086
N10-H21: 1.013
S12-H22: 1.339

angle: value (degrees)
O1-N2-O3: 125.2
O1-N2-C4: 118.6
O3-N2-C4: 116.2
N2-C4-C5: 114.1
N2-C4-C11: 114.1
C5-C4-C11: 104.5
C4-C5-C6: 105.7
C5-C6-C7: 101.4
C6-C7-S8: 126.3
C6-C7-C11: 104.7
S8-C7-C11: 104.0
C7-S8-C9: 89.9
S8-C9-N10: 107.2
C9-N10-C11: 107.5

### O=[N+]([O-])[C@H]1CC[C@@H]2SCN[C@]21S

bond: length (Å)
O1=N2: 1.221
N2-O3: 1.220
N2-C4: 1.507
C4-C5: 1.545
C5-C6: 1.557
C6-C7: 1.513
C7-S8: 1.800
S8-C9: 1.848
C9-N10: 1.476
N10-C11: 1.431
C11-S12: 1.851
C11-C4: 1.539
C11-C7: 1.522
C4-H13: 1.085
C5-H14: 1.087
C5-H15: 1.087
C6-H16: 1.087
C6-H17: 1.087
C7-H18: 1.091
C9-H19: 1.091
C9-H20: 1.086
N10-H21: 1.012
S12-H22: 1.342

angle: value (degrees)
O1-N2-O3: 125.3
O1-N2-C4: 118.9
O3-N2-C4: 115.8
N2-C4-C5: 113.4
N2-C4-C11: 108.5
C5-C4-C11: 103.8
C4-C5-C6: 107.8
C5-C6-C7: 101.0
C6-C7-S8: 126.4
C6-C7-C11: 104.7
S8-C7-C11: 103.7
C7-S8-C9: 89.1
S8-C9-N10: 108.0
C9-N10-C11: 108.9

### CC(=O)[C@]12NSC[C@H]1C[C@H](CN)C[C@@H]2C(=O)Oc1nncs1

bond: length (Å)
C1-C2: 1.503
C2=O3: 1.214
C2-C4: 1.535
C4-N5: 1.474
N5-S6: 1.743
S6-C7: 1.801
C7-C8: 1.529
C8-C9: 1.524
C9-C10: 1.522
C10-C11: 1.522
C11-N12: 1.462
C10-C13: 1.522
C13-C14: 1.528
C14-C15: 1.511
C15=O16: 1.200
C15-O17: 1.368
O17-C18: 1.359
C18:N19: 1.291
N19:N20: 1.372
N20:C21: 1.299
C21:S22: 1.718
C8-C4: 1.540
S22:C18: 1.724
C14-C4: 1.551
C1-H23: 1.087
C1-H24: 1.086
C1-H25: 1.092
N5-H26: 1.013
C7-H27: 1.089
C7-H28: 1.088
C8-H29: 1.091
C9-H30: 1.089
C9-H31: 1.096
C10-H32: 1.097
C11-H33: 1.092
C11-H34: 1.096
N12-H35: 1.011
N12-H36: 1.012
C13-H37: 1.092
C13-H38: 1.090
C14-H39: 1.095
C21-H40: 1.078

angle: value (degrees)
C1-C2-O3: 121.8
C1-C2-C4: 117.8
O3-C2-C4: 120.3
C2-C4-N5: 104.6
C2-C4-C8: 112.3
C2-C4-C14: 110.3
N5-C4-C8: 106.4
N5-C4-C14: 112.9
C8-C4-C14: 110.2
C4-N5-S6: 111.2
N5-S6-C7: 93.7
S6-C7-C8: 102.3
C7-C8-C9: 115.3
C7-C8-C4: 105.1